# Conformers of CS(=O)(=O)c1ccnc(C(F)(F)F)n1 (computed, isolated molecules, atoms numbered as in the SMILES, hydrogens last, from a machine-learned potential, ±0.1 kcal/mol)

conformer: shape | ΔE (kcal/mol)
1: C1-S2-C5-C6 145°; N8-C9-C10-F11 -48° | 0.00
2: C1-S2-C5-C6 -143°; N8-C9-C10-F11 78° | 0.02
3: C1-S2-C5-C6 -144°; N8-C9-C10-F11 108° | 0.04